# Conformers, calculated (isolated molecules, atoms numbered as in the SMILES, hydrogens last, from a machine-learned potential, ±0.004 eV)

## c1ccc(OCOCC2CCC2)cc1

conformer,shape,relative energy (eV)
1,C3-C4-O5-C6 177°; C4-O5-C6-O7 68°; O5-C6-O7-C8 67°; C6-O7-C8-C9 -88°; O7-C8-C9-C10 -60°,0.000
2,C3-C4-O5-C6 -6°; C4-O5-C6-O7 69°; O5-C6-O7-C8 67°; C6-O7-C8-C9 -168°; O7-C8-C9-C10 -49°,0.005
3,C3-C4-O5-C6 10°; C4-O5-C6-O7 -72°; O5-C6-O7-C8 -64°; C6-O7-C8-C9 -175°; O7-C8-C9-C10 72°,0.015
4,C3-C4-O5-C6 -170°; C4-O5-C6-O7 -73°; O5-C6-O7-C8 -69°; C6-O7-C8-C9 -84°; O7-C8-C9-C10 -66°,0.047
5,C3-C4-O5-C6 -8°; C4-O5-C6-O7 71°; O5-C6-O7-C8 68°; C6-O7-C8-C9 91°; O7-C8-C9-C10 -76°,0.056

## NCc1cccc(S(=O)(=O)NCC2CC2)c1

conformer,shape,relative energy (eV)
1,H17-N1-C2-C3 176°; N1-C2-C3-C4 -43°; C6-C7-S8-O9 155°; C7-S8-N11-C12 62°; S8-N11-C12-C13 177°,0.000
2,H17-N1-C2-C3 68°; N1-C2-C3-C4 -160°; C6-C7-S8-O9 150°; C7-S8-N11-C12 62°; S8-N11-C12-C13 178°,0.009
3,H17-N1-C2-C3 -69°; N1-C2-C3-C4 128°; C6-C7-S8-O9 12°; C7-S8-N11-C12 60°; S8-N11-C12-C13 -178°,0.010
4,H17-N1-C2-C3 -67°; N1-C2-C3-C4 -48°; C6-C7-S8-O9 -13°; C7-S8-N11-C12 -84°; S8-N11-C12-C13 176°,0.046

## N#Cc1ccc([C@H]2C[C@@H]2C2CC2)cc1

conformer,shape,relative energy (eV)
1,C5-C6-C7-C8 -149°; C8-C9-C10-C11 -54°,0.000
2,C5-C6-C7-C8 -130°; C8-C9-C10-C11 58°,0.000
3,C5-C6-C7-C8 -129°; C8-C9-C10-C11 -55°,0.001
4,C5-C6-C7-C8 -128°; C8-C9-C10-C11 -179°,0.014